Geometry and vibrations of OCC[C@H]1CC[C@@H]2CCCC[C@@H]2C1, C12H22O, computed (isolated molecules, Å, at the energy minimum)

35
OCC[C@H]1CC[C@@H]2CCCC[C@@H]2C1
C 2.270 -2.436 1.884
H -2.365 3.526 -1.199
H -1.248 3.511 1.037
C -1.251 0.228 -1.183
H -2.163 1.511 -2.659
H 1.449 -3.165 0.064
H 1.346 -2.578 2.452
H -2.137 -0.087 0.733
H 2.918 -2.216 -0.129
H 3.173 -1.387 3.258
C 0.126 0.279 -1.843
C -0.673 1.428 0.974
C -2.135 1.415 -1.571
H -2.596 2.387 0.982
C 1.135 -1.036 0.065
C -1.678 2.722 -0.930
H 0.485 -1.840 -1.815
H 0.003 0.318 -2.928
H 1.680 -0.156 0.417
H -0.737 -1.999 0.448
C -1.132 0.113 0.343
H -0.131 -1.083 1.821
H 0.653 1.192 -1.556
H -0.697 3.007 -1.320
C 0.969 -0.928 -1.448
H -3.159 1.209 -1.244
C -0.238 -1.066 0.734
H 1.951 -0.879 -1.924
O 2.953 -1.271 2.333
C -1.594 2.580 0.585
H 0.347 1.665 0.662
H -0.645 1.312 2.060
H -1.738 -0.687 -1.541
C 1.969 -2.266 0.411
H 2.892 -3.324 2.029

Vibrational wavenumbers, cm⁻¹: 40, 58, 138, 148, 162, 208, 245, 259, 301, 315, 328, 348, 369, 420, 449, 461, 520, 527, 606, 647, 750, 798, 811, 832, 864, 871, 894, 911, 926, 943, 980, 993, 1014, 1030, 1058, 1063, 1073, 1093, 1100, 1111, 1111, 1140, 1146, 1160, 1184, 1200, 1235, 1255, 1266, 1273, 1279, 1295, 1307, 1325, 1333, 1335, 1346, 1354, 1369, 1375, 1385, 1387, 1390, 1400, 1408, 1414, 1418, 1456, 1476, 1482, 1486, 1489, 1495, 1496, 1504, 1511, 1533, 2987, 2994, 2998, 3004, 3008, 3015, 3018, 3019, 3024, 3029, 3031, 3042, 3044, 3056, 3061, 3063, 3066, 3070, 3072, 3075, 3083, 3860
Zero-point energy: 204.9 kcal/mol
Entropy at 298.15 K (vibrations below 60 cm^-1 counted as 60): 458.3 J/(mol K)
Rotational constants (GHz): 1.541, 0.454, 0.396